# Enthalpies of homolysis, computed (gas phase, 298.15 K, machine-learned potential, ±0.5 kcal/mol)

## FC(F)(F)c1cc(Cl)n[nH]1

bond  radicals formed                                 enthalpy of homolysis (kcal/mol)
C-H   FC(F)(F)c1[c]c(Cl)n[nH]1 + [H] (hydrogen atom)  123.0
C-F   [F] (fluorine atom) + F[C](F)c1cc(Cl)n[nH]1     119.4
C-C   F[C](F)F + Clc1c[c][nH]n1                       113.7
N-H   FC(F)(F)C1=CC(Cl)=N[N]1 + [H] (hydrogen atom)   107.0
C-Cl  FC(F)(F)c1c[c]n[nH]1 + [Cl] (chlorine atom)     99.6

## FC(F)(F)c1cc(S)[nH]n1

bond  radicals formed                                 enthalpy of homolysis (kcal/mol)
C-H   FC(F)(F)c1[c]c(S)[nH]n1 + [H] (hydrogen atom)   122.5
C-F   [F] (fluorine atom) + F[C](F)c1cc(S)[nH]n1      121.2
C-C   F[C](F)F + Sc1c[c]n[nH]1                        113.1
N-H   FC(F)(F)C1=N[N]C(S)=C1 + [H] (hydrogen atom)    99.8
C-S   FC(F)(F)c1c[c][nH]n1 + [SH] (sulfanyl radical)  94.6
S-H   FC(F)(F)c1cc([S])[nH]n1 + [H] (hydrogen atom)   77.3